## Geometry and vibrations, calculated (isolated molecules, Å, at the energy minimum)

### C=CO[C@@H](/C=C\c1ccc(C)cc1)C(N)=O, C13H15NO2

Frequencies (harmonic, cm-1): 25, 32, 41, 56, 77, 94, 117, 148, 178, 203, 266, 285, 311, 321, 348, 366, 418, 435, 450, 488, 541, 551, 600, 637, 641, 672, 708, 711, 738, 747, 779, 831, 854, 855, 874, 945, 972, 984, 990, 998, 1010, 1018, 1039, 1042, 1064, 1073, 1112, 1136, 1207, 1211, 1226, 1243, 1249, 1301, 1324, 1344, 1352, 1364, 1399, 1417, 1430, 1446, 1450, 1497, 1500, 1554, 1609, 1611, 1662, 1681, 1696, 1765, 3038, 3074, 3105, 3128, 3147, 3166, 3170, 3171, 3175, 3183, 3186, 3209, 3271, 3606, 3747
Zero-point energy: 6.925 eV
Entropy at 298.15 K (vibrations below 60 cm^-1 counted as 60): 535.4 J/(mol K)
Rotational constants (GHz): 0.902, 0.309, 0.273

31
C=CO[C@@H](/C=C\c1ccc(C)cc1)C(N)=O C13H15NO2
C -0.031 1.447 0.153
C -2.974 -0.531 -1.001
N -3.974 -1.381 -1.312
H -0.911 -1.299 -2.882
H -0.220 2.638 1.921
C 2.698 1.498 0.663
H -1.214 -0.810 0.139
H 1.629 2.946 3.528
H -0.998 -4.353 -0.215
C -0.687 -0.796 -1.948
C -0.753 -3.301 -0.204
C -1.597 -1.168 -0.817
O -3.111 0.673 -0.892
H 2.610 3.935 2.453
C 0.838 0.775 -0.712
C 0.366 0.026 -1.886
H -4.901 -1.010 -1.399
C 2.364 2.908 2.726
H 0.970 0.124 -2.781
H 2.899 0.327 -1.119
H -3.815 -2.371 -1.284
H -1.091 1.466 -0.064
H 1.064 -3.564 0.745
O -1.763 -2.585 -0.772
C 0.386 -2.845 0.315
C 1.832 2.153 1.541
H 3.763 1.514 0.854
C 2.211 0.829 -0.451
H 0.673 -1.806 0.324
H 3.270 2.443 3.113
C 0.467 2.121 1.264

### C=CO[C@@H](/C=C/c1ccc(C)cc1)OC, C13H16O2

Frequencies (harmonic, cm-1): 17, 30, 35, 54, 70, 83, 106, 140, 175, 182, 215, 241, 280, 318, 338, 376, 412, 424, 488, 507, 518, 641, 651, 700, 712, 743, 786, 818, 844, 853, 855, 866, 897, 963, 972, 984, 992, 1008, 1009, 1038, 1064, 1072, 1089, 1132, 1154, 1186, 1194, 1202, 1224, 1243, 1246, 1298, 1326, 1334, 1342, 1354, 1397, 1402, 1417, 1440, 1443, 1484, 1496, 1499, 1501, 1520, 1555, 1617, 1662, 1697, 1711, 3018, 3021, 3038, 3097, 3104, 3128, 3154, 3168, 3170, 3170, 3172, 3177, 3185, 3190, 3193, 3273
Zero-point energy: 7.061 eV
Entropy at 298.15 K (vibrations below 60 cm^-1 counted as 60): 537.0 J/(mol K)
Rotational constants (GHz): 1.404, 0.229, 0.214

31
C=CO[C@@H](/C=C/c1ccc(C)cc1)OC C13H16O2
O 0.459 -0.686 -3.005
H 1.209 -0.430 -4.861
C -0.847 3.158 4.467
H -1.828 -0.308 1.519
H -1.666 3.875 4.388
H -0.402 -1.183 -4.823
H -1.211 -1.427 -0.225
O 0.057 -2.803 -2.116
C 1.894 -4.096 -1.431
H 1.040 2.600 0.239
C 0.355 2.219 0.985
C 0.213 2.887 2.195
H -1.086 2.474 5.279
H 0.424 0.920 -1.306
H 1.034 -2.134 -4.378
C 1.262 -2.928 -1.485
H 1.655 -2.024 -1.038
H 2.833 -4.164 -0.908
C -0.661 2.418 3.173
C -1.244 0.584 1.697
H -1.360 -1.593 -2.777
C -0.166 0.381 -0.574
C 0.578 -1.145 -4.342
H -2.070 0.871 3.646
C -0.365 1.054 0.714
H 0.051 3.710 4.736
C -1.385 1.254 2.902
H 0.788 3.785 2.381
C -0.631 -0.825 -0.913
H 1.481 -4.981 -1.892
C -0.410 -1.462 -2.249